## Tautomeric equilibria (computed, gas phase, 298.15 K, ±1.5 kJ/mol)

tautomer A        tautomer B        ΔH (A to B) (kJ/mol)  ΔG (A to B) (kJ/mol)
CC(=O)CC(C)(C)CO  CC(O)=CC(C)(C)CO  43.9                  44.2
CC(=O)CC(C)(C)CO  C=C(O)CC(C)(C)CO  47.3                  50.0
NCCC=CC(N)=O      N=C(O)C=CCCN      50.8                  45.8
Sc1nnns1          S=c1nn[nH]s1      53.4                  51.7
Sc1nnns1          S=c1[nH]nns1      -9.2                  -7.8
CCc1nc(O)cs1      CC=C1NC(O)=CS1    104.7                 101.8
CCc1nc(O)cs1      CC=C1NC(=O)CS1    1.4                   -2.1
CCc1nc(O)cs1      CCC1=NC(=O)CS1    -4.4                  -5.9
CCc1nc(O)cs1      CC=C1N=C(O)CS1    36.3                  34.5
Oc1cnoc1          O=C1C=NOC1        11.8                  13.5
O=C(OO)C1CCCO1    OOC(O)=C1CCCO1    89.6                  86.6
C=CCC(=O)N(C)CO   C=CC=C(O)N(C)CO   76.0                  80.0
C=NOC(=O)CCOC     C=NOC(O)=CCOC     81.2                  85.7
C=COC(=O)CCCO     C=COC(O)=CCCO     95.8                  95.3
CC(=O)N(C)CS      C=C(O)N(C)CS      98.1                  99.7
NC1C(=O)NC1CF     NC1=C(CF)NC1O     124.1                 123.0
NC1C(=O)NC1CF     NC1=C(O)NC1CF     123.8                 123.6
NC1C(=O)NC1CF     NC1C(O)=NC1CF     63.2                  67.2
NC1C(=O)NC1CF     N=C1C(O)NC1CF     92.8                  94.2
C#CC=CC=CS        C#CC=CCC=S        27.4                  26.8